Conformers, computed (isolated molecules, atoms numbered as in the SMILES, hydrogens last, machine-learned potential, ±0.1 kcal/mol):

**CC(=O)N[C@H]1[C@H](NO)C[C@@H](O)C[C@H]1O[C@@H]1CCCCN1**

conformer	shape	energy above the lowest (kcal/mol)
1	C1-C2-N4-C5 -173°; C2-N4-C5-C6 89°; C5-C6-N7-O8 -173°; C6-N7-O8-H28 -127°; C9-C10-O11-H32 -57°; N4 on C5 equatorial; N7 on C6 equatorial; O11 on C10 axial; O14 on C13 axial; O14 on C15 axial	0.00
2	C1-C2-N4-C5 170°; C2-N4-C5-C6 142°; C5-C6-N7-O8 180°; C6-N7-O8-H28 -123°; C9-C10-O11-H32 -178°; N4 on C5 axial; N7 on C6 axial; O11 on C10 equatorial; O14 on C13 equatorial; O14 on C15 equatorial	3.01
3	C1-C2-N4-C5 170°; C2-N4-C5-C6 143°; C5-C6-N7-O8 160°; C6-N7-O8-H28 129°; C9-C10-O11-H32 -61°	5.07
4	C1-C2-N4-C5 170°; C2-N4-C5-C6 152°; C5-C6-N7-O8 -60°; C6-N7-O8-H28 -130°; C9-C10-O11-H32 -66°	7.03
5	C1-C2-N4-C5 -175°; C2-N4-C5-C6 165°; C5-C6-N7-O8 73°; C6-N7-O8-H28 -125°; C9-C10-O11-H32 -69°	7.32

**C=CC/C=C/OCc1ccco1**

conformer	shape	energy above the lowest (kcal/mol)
1	C1-C2-C3-C4 8°; C2-C3-C4-C5 -116°; C4-C5-O6-C7 -3°; C5-O6-C7-C8 -70°; O6-C7-C8-C9 -40°	0.00
2	C1-C2-C3-C4 9°; C2-C3-C4-C5 -115°; C4-C5-O6-C7 -4°; C5-O6-C7-C8 -73°; O6-C7-C8-C9 120°	0.15
3	C1-C2-C3-C4 10°; C2-C3-C4-C5 -117°; C4-C5-O6-C7 -1°; C5-O6-C7-C8 179°; O6-C7-C8-C9 -104°	0.24
4	C1-C2-C3-C4 117°; C2-C3-C4-C5 117°; C4-C5-O6-C7 0°; C5-O6-C7-C8 -180°; O6-C7-C8-C9 -4°	0.66
5	C1-C2-C3-C4 117°; C2-C3-C4-C5 120°; C4-C5-O6-C7 2°; C5-O6-C7-C8 -71°; O6-C7-C8-C9 -45°	0.77

**CS(=O)(=O)[C@H]1SC[C@]2(CCO)CCN[C@@]12N**

conformer	shape	energy above the lowest (kcal/mol)
1	C1-S2-C5-S6 59°; C7-C8-C9-C10 -177°; C8-C9-C10-O11 -73°; C9-C10-O11-H27 -54°; N14-C15-N16-H33 46°; hydrogen bond O11-H···O4 1.97 Å; hydrogen bond N14-H···O11 1.99 Å	0.00
2	C1-S2-C5-S6 168°; C7-C8-C9-C10 -172°; C8-C9-C10-O11 -75°; C9-C10-O11-H27 -49°; N14-C15-N16-H33 59°; hydrogen bond O11-H···O4 1.88 Å; hydrogen bond N14-H···O11 1.92 Å	0.94
3	C1-S2-C5-S6 157°; C7-C8-C9-C10 -46°; C8-C9-C10-O11 -53°; C9-C10-O11-H27 -176°; N14-C15-N16-H33 49°	1.86
4	C1-S2-C5-S6 57°; C7-C8-C9-C10 -45°; C8-C9-C10-O11 -54°; C9-C10-O11-H27 -175°; N14-C15-N16-H33 71°	2.92
5	C1-S2-C5-S6 54°; C7-C8-C9-C10 -79°; C8-C9-C10-O11 -86°; C9-C10-O11-H27 -63°; N14-C15-N16-H33 -44°	3.14